Computed conformers (isolated molecules, atoms numbered as in the SMILES, hydrogens last, machine-learned potential, ±0.1 kcal/mol)

CCc1cncc(CO)c1O:

| conformer | shape | relative energy (kcal/mol) |
| --- | --- | --- |
| 1 | C1-C2-C3-C4 -104°; C6-C7-C8-O9 -135°; C7-C8-O9-H21 63°; C7-C10-O11-H22 -17°; hydrogen bond O11-H···O9 1.91 Å | 0.00 |
| 2 | C1-C2-C3-C4 102°; C6-C7-C8-O9 -135°; C7-C8-O9-H21 63°; C7-C10-O11-H22 -16°; hydrogen bond O11-H···O9 1.91 Å | 0.09 |
| 3 | C1-C2-C3-C4 0°; C6-C7-C8-O9 -135°; C7-C8-O9-H21 63°; C7-C10-O11-H22 -16°; hydrogen bond O11-H···O9 1.91 Å | 0.86 |
| 4 | C1-C2-C3-C4 104°; C6-C7-C8-O9 136°; C7-C8-O9-H21 176°; C7-C10-O11-H22 18°; hydrogen bond O11-H···O9 1.87 Å | 1.05 |

CCc1cncc(N(C)C)n1:

| conformer | shape | relative energy (kcal/mol) |
| --- | --- | --- |
| 1 | C1-C2-C3-C4 -111°; C6-C7-N8-C9 -166° | 0.00 |
| 2 | C1-C2-C3-C4 117°; C6-C7-N8-C9 164° | 0.01 |
| 3 | C1-C2-C3-C4 -4°; C6-C7-N8-C9 -165° | 0.86 |

CCc1cncc(N(C)[C@]23NCC[C@H]2CSC[C@H]3/C=N\O)c1:

| conformer | shape | relative energy (kcal/mol) |
| --- | --- | --- |
| 1 | C1-C2-C3-C4 -95°; C6-C7-N8-C9 -144°; C7-N8-C10-N11 -42°; C17-C18-C19-N20 -111°; C19-N20-O21-H45 176° | 0.00 |
| 2 | C1-C2-C3-C4 -149°; C6-C7-N8-C9 -61°; C7-N8-C10-N11 -66°; C17-C18-C19-N20 -143°; C19-N20-O21-H45 177°; N8 on C10 axial; N11 on C10 equatorial; C13 on C14 axial; C19 on C18 axial; hydrogen bond N11-H···O21 2.12 Å | 0.11 |
| 3 | C1-C2-C3-C4 105°; C6-C7-N8-C9 49°; C7-N8-C10-N11 71°; C17-C18-C19-N20 -146°; C19-N20-O21-H45 177°; hydrogen bond N11-H···O21 2.11 Å | 1.17 |
| 4 | C1-C2-C3-C4 -101°; C6-C7-N8-C9 -32°; C7-N8-C10-N11 43°; C17-C18-C19-N20 -76°; C19-N20-O21-H45 -178° | 1.49 |